## Conformers of COC(=O)[C@H]1SCNC[C@H]1C(C)C (calculated, gas phase, atoms numbered as in the SMILES, hydrogens last, ±0.4 kJ/mol)

conformer	shape	energy above the lowest (kJ/mol)
1	C1-O2-C3-O4 3°; O2-C3-C5-S6 105°; C9-C10-C11-C12 -80°; C3 on C5 axial; C11 on C10 equatorial	0.0
2	C1-O2-C3-O4 0°; O2-C3-C5-S6 -69°; C9-C10-C11-C12 58°; C3 on C5 axial; C11 on C10 equatorial	1.5
3	C1-O2-C3-O4 -1°; O2-C3-C5-S6 -61°; C9-C10-C11-C12 -82°; C3 on C5 axial; C11 on C10 equatorial	3.8
4	C1-O2-C3-O4 0°; O2-C3-C5-S6 121°; C9-C10-C11-C12 43°; C3 on C5 axial; C11 on C10 equatorial	12.0
5	C1-O2-C3-O4 0°; O2-C3-C5-S6 -67°; C9-C10-C11-C12 -177°; C3 on C5 axial; C11 on C10 equatorial	14.5